**Calculated bonds broken and formed (isolated molecules, 298.15 K, bond dissociation enthalpies in kJ/mol, ±2 kJ/mol)**

NC(=O)c1ccc(C(N)=O)nc1 + chloromethane (CCl) -> CNC(=O)c1ccc(C(N)=O)nc1 + hydrogen chloride (Cl): ΔH -10.2 kJ/mol
  broken: N-H in NC(=O)c1ccc(C(N)=O)nc1 464.3, C-Cl in chloromethane (CCl) 349.7
  formed: N-C in CNC(=O)c1ccc(C(N)=O)nc1 393.1, H-Cl in hydrogen chloride (Cl) 431.1

NC(=O)c1ccc(C=O)nc1 + hydrogen fluoride (F) -> NC(=O)c1ccc(F)nc1 + formaldehyde (C=O): ΔH 64.1 kJ/mol
  broken: C-C in NC(=O)c1ccc(C=O)nc1 392.1, F-H in hydrogen fluoride (F) 570.3
  formed: C-F in NC(=O)c1ccc(F)nc1 529.8, C-H in formaldehyde (C=O) 368.5